Electron affinities of radicals, computed (isolated molecules, 298.15 K, ±0.6 kcal/mol)

radical: anion; electron affinity (kcal/mol)
C=CCC(C)[CH]C(=O)OC: C=CCC(C)[CH-]C(=O)OC; 39.3
CSC[N]CF: CSC[N-]CF; 46.7
COC1=C2C(=C(C=Nc3nnon3)[N]1)CC1CCCCCC21: COc1[n-]c(C=Nc2nnon2)c2c1C1CCCCCC1C2; 66.6
[C]#Cc1ccccc1OC(=O)C1(C#N)CCC1: [C-]#Cc1ccccc1OC(=O)C1(C#N)CCC1; 86.7